Calculated conformers (gas phase, atoms numbered as in the SMILES, hydrogens last, ±0.1 kcal/mol)

**CCO[C@H](CC)Cc1nc(O)oc1N(OC(C)C)C(C)=O**

conformer	shape	ΔE (kcal/mol)
1	C1-C2-O3-C4 -70°; C2-O3-C4-C5 -126°; O3-C4-C5-C6 64°; O3-C4-C7-C8 -171°; C4-C7-C8-N9 -94°	0.00
2	C1-C2-O3-C4 -84°; C2-O3-C4-C5 -87°; O3-C4-C5-C6 163°; O3-C4-C7-C8 -173°; C4-C7-C8-N9 54°	1.59
3	C1-C2-O3-C4 -71°; C2-O3-C4-C5 -126°; O3-C4-C5-C6 65°; O3-C4-C7-C8 -173°; C4-C7-C8-N9 52°	2.53
4	C1-C2-O3-C4 -162°; C2-O3-C4-C5 -64°; O3-C4-C5-C6 179°; O3-C4-C7-C8 -50°; C4-C7-C8-N9 101°	3.90
5	C1-C2-O3-C4 179°; C2-O3-C4-C5 -152°; O3-C4-C5-C6 -61°; O3-C4-C7-C8 -169°; C4-C7-C8-N9 -80°	4.35

**Sc1ncnn1CC[C@H]1CCC[C@H]2NC[C@H]12**

conformer	shape	ΔE (kcal/mol)
1	H17-S1-C2-N3 8°; N5-N6-C7-C8 97°; N6-C7-C8-C9 -64°; C7-C8-C9-C10 176°; C8 on C9 equatorial; N14 on C13 equatorial; C15 on C16 equatorial	0.00
2	H17-S1-C2-N3 -7°; N5-N6-C7-C8 -96°; N6-C7-C8-C9 59°; C7-C8-C9-C10 63°; C8 on C9 equatorial; N14 on C13 equatorial; C15 on C16 equatorial	0.74
3	H17-S1-C2-N3 -6°; N5-N6-C7-C8 -90°; N6-C7-C8-C9 -178°; C7-C8-C9-C10 176°; C8 on C9 equatorial; N14 on C13 equatorial; C15 on C16 equatorial	1.10
4	H17-S1-C2-N3 -142°; N5-N6-C7-C8 -40°; N6-C7-C8-C9 -62°; C7-C8-C9-C10 179°; C8 on C9 equatorial; N14 on C13 equatorial; C15 on C16 equatorial	1.82
5	H17-S1-C2-N3 -5°; N5-N6-C7-C8 -83°; N6-C7-C8-C9 -174°; C7-C8-C9-C10 -62°; C8 on C9 equatorial; N14 on C13 equatorial; C15 on C16 equatorial	2.36

**Sc1ncnn1CC[C@H]1CCC[C@@H]2NC[C@H]12**

conformer	shape	ΔE (kcal/mol)
1	H17-S1-C2-N3 7°; N5-N6-C7-C8 -38°; N6-C7-C8-C9 -63°; C7-C8-C9-C10 176°	0.00
2	H17-S1-C2-N3 -5°; N5-N6-C7-C8 -91°; N6-C7-C8-C9 179°; C7-C8-C9-C10 175°	0.19
3	H17-S1-C2-N3 -5°; N5-N6-C7-C8 -84°; N6-C7-C8-C9 -178°; C7-C8-C9-C10 69°	0.45
4	H17-S1-C2-N3 0°; N5-N6-C7-C8 58°; N6-C7-C8-C9 70°; C7-C8-C9-C10 -63°	1.03
5	H17-S1-C2-N3 -6°; N5-N6-C7-C8 -98°; N6-C7-C8-C9 56°; C7-C8-C9-C10 65°	2.24

**CP(C)[C@H]1C[C@H](Br)[C@](Cl)(OC(F)(F)F)CCN1**

conformer	shape	ΔE (kcal/mol)
1	C1-P2-C4-C5 169°; C6-C8-O10-C11 -164°; C8-O10-C11-F12 -164°	0.00
2	C1-P2-C4-C5 60°; C6-C8-O10-C11 48°; C8-O10-C11-F12 39°	1.06
3	C1-P2-C4-C5 175°; C6-C8-O10-C11 -164°; C8-O10-C11-F12 74°	1.14
4	C1-P2-C4-C5 -78°; C6-C8-O10-C11 74°; C8-O10-C11-F12 -158°	1.24
5	C1-P2-C4-C5 176°; C6-C8-O10-C11 -166°; C8-O10-C11-F12 -163°	1.30

**C[C@H]1CC[C@](CO)(C(=O)Nc2ccncc2C(=O)O)C1**

conformer	shape	ΔE (kcal/mol)
1	C4-C5-C6-O7 -63°; C5-C6-O7-H31 -68°; C4-C5-C8-O9 122°; C5-C8-N10-C11 -179°; C8-N10-C11-C12 4°; hydrogen bond O7-H···O9 2.09 Å; hydrogen bond N10-H···O18 1.84 Å	0.00
2	C4-C5-C6-O7 172°; C5-C6-O7-H31 69°; C4-C5-C8-O9 123°; C5-C8-N10-C11 -179°; C8-N10-C11-C12 0°; hydrogen bond O7-H···O9 2.14 Å; hydrogen bond N10-H···O18 1.84 Å	0.31
3	C4-C5-C6-O7 177°; C5-C6-O7-H31 69°; C4-C5-C8-O9 118°; C5-C8-N10-C11 179°; C8-N10-C11-C12 -5°; hydrogen bond O7-H···O9 2.10 Å; hydrogen bond N10-H···O18 1.85 Å	1.64
4	C4-C5-C6-O7 -53°; C5-C6-O7-H31 -47°; C4-C5-C8-O9 69°; C5-C8-N10-C11 180°; C8-N10-C11-C12 -5°; hydrogen bond O7-H···O9 1.97 Å; hydrogen bond N10-H···O18 1.84 Å	2.41
5	C4-C5-C6-O7 57°; C5-C6-O7-H31 -174°; C4-C5-C8-O9 -124°; C5-C8-N10-C11 -179°; C8-N10-C11-C12 -1°; hydrogen bond N10-H···O18 1.83 Å	4.14

**C[C@H]1CC[C@@](CO)(C(=O)Nc2ccncc2C(=O)O)C1**

conformer	shape	ΔE (kcal/mol)
1	C4-C5-C6-O7 -176°; C5-C6-O7-H31 -67°; C4-C5-C8-O9 -124°; C5-C8-N10-C11 179°; C8-N10-C11-C12 2°; hydrogen bond O7-H···O9 2.07 Å; hydrogen bond N10-H···O18 1.84 Å	0.00
2	C4-C5-C6-O7 55°; C5-C6-O7-H31 67°; C4-C5-C8-O9 -114°; C5-C8-N10-C11 -177°; C8-N10-C11-C12 7°; hydrogen bond O7-H···O9 2.10 Å; hydrogen bond N10-H···O18 1.84 Å	0.32
3	C4-C5-C6-O7 53°; C5-C6-O7-H31 42°; C4-C5-C8-O9 -46°; C5-C8-N10-C11 174°; C8-N10-C11-C12 3°; hydrogen bond O7-H···O9 2.07 Å; hydrogen bond N10-H···O18 1.83 Å	2.29
4	C4-C5-C6-O7 -59°; C5-C6-O7-H31 -74°; C4-C5-C8-O9 -116°; C5-C8-N10-C11 -179°; C8-N10-C11-C12 6°; hydrogen bond N10-H···O18 1.85 Å	3.98
5	C4-C5-C6-O7 177°; C5-C6-O7-H31 -177°; C4-C5-C8-O9 106°; C5-C8-N10-C11 -180°; C8-N10-C11-C12 -1°; hydrogen bond N10-H···O18 1.84 Å	4.33